Computed positions (Å), relaxed molecules. Atoms in the order of the SMILES, hydrogens last

atom,x (Å),y (Å),z (Å)
C1,0.777,2.890,-1.501
S2,1.140,1.161,-1.836
C3,-0.025,0.426,-0.732
O4,-0.756,1.073,-0.021
C5,-0.043,-1.087,-0.784
C6,-0.800,-1.668,0.394
C7,-0.077,-1.408,1.697
O8,1.068,-1.047,1.767
S9,-1.085,-1.729,3.134
H10,0.978,3.113,-0.458
H11,-0.264,3.102,-1.727
H12,1.429,3.473,-2.144
H13,-0.520,-1.380,-1.722
H14,0.983,-1.453,-0.811
H15,-0.904,-2.749,0.289
H16,-1.804,-1.249,0.461
H17,-0.094,-1.467,3.992

Bonds of each atom but hydrogen, with their lengths:
C1: S2 1.798, H10 1.085, H11 1.086, H12 1.086
S2: C1 1.798, C3 1.765
C3: S2 1.765, O4 1.208, C5 1.514
O4: C3 1.208
C5: C3 1.514, C6 1.516, H13 1.092, H14 1.090
C6: C5 1.516, C7 1.513, H15 1.091, H16 1.090
C7: C6 1.513, O8 1.203, S9 1.784
O8: C7 1.203
S9: C7 1.784, H17 1.337

Double bonds: C3=O4, C7=O8

SMILES: CSC(=O)CCC(=O)S

atom,x (Å),y (Å),z (Å)
C1,3.459,-0.689,1.297
C2,2.279,0.090,1.790
O3,1.973,0.258,2.944
O4,1.568,0.593,0.763
C5,0.385,1.329,1.153
N6,-0.376,1.608,-0.010
C7,0.067,2.709,-0.851
C8,-1.212,0.670,-0.566
O9,-1.702,0.830,-1.669
C10,-1.535,-0.558,0.267
C11,-2.379,-1.527,-0.535
C12,-1.587,-2.124,-1.666
O13,-0.385,-2.185,-1.715
O14,-2.382,-2.637,-2.622
H15,4.112,-0.036,0.721
H16,3.996,-1.101,2.144
H17,3.121,-1.485,0.638
H18,0.697,2.258,1.623
H19,-0.172,0.740,1.872
H20,0.958,2.440,-1.418
H21,-0.728,2.958,-1.545
H22,0.287,3.567,-0.219
H23,-2.067,-0.252,1.169
H24,-0.609,-1.043,0.575
H25,-3.264,-1.048,-0.944
H26,-2.708,-2.354,0.095
H27,-1.794,-3.009,-3.291

Bonds of each atom but hydrogen, with their lengths:
C1: C2 1.497, H15 1.088, H16 1.084, H17 1.087
C2: C1 1.497, O3 1.206, O4 1.347
O3: C2 1.206
O4: C2 1.347, C5 1.447
C5: O4 1.447, N6 1.418, H18 1.087, H19 1.084
N6: C5 1.418, C7 1.455, C8 1.374
C7: N6 1.455, H20 1.090, H21 1.084, H22 1.088
C8: N6 1.374, O9 1.218, C10 1.519
O9: C8 1.218
C10: C8 1.519, C11 1.515, H23 1.091, H24 1.090
C11: C10 1.515, C12 1.504, H25 1.086, H26 1.090
C12: C11 1.504, O13 1.205, O14 1.345
O13: C12 1.205
O14: C12 1.345, H27 0.965

Double bonds: C2=O3, C8=O9, C12=O13

SMILES: CC(=O)OCN(C)C(=O)CCC(=O)O

atom,x (Å),y (Å),z (Å)
C1,-0.909,-2.573,-0.012
S2,-1.918,-1.136,0.366
O3,-3.244,-1.387,-0.247
C4,-1.126,-0.027,-0.815
C5,-1.024,1.428,-0.491
C6,0.229,0.622,-0.693
S7,1.272,0.266,0.670
C8,2.226,1.741,0.836
O9,0.450,0.125,1.836
O10,2.156,-0.796,0.285
H11,-1.339,-3.401,0.545
H12,-0.976,-2.769,-1.081
H13,0.120,-2.399,0.297
H14,-1.421,-0.315,-1.817
H15,-1.286,2.153,-1.246
H16,-1.252,1.695,0.533
H17,0.790,0.733,-1.611
H18,1.560,2.572,1.052
H19,2.791,1.905,-0.077
H20,2.901,1.566,1.671

Bonds of each atom but hydrogen, with their lengths:
C1: S2 1.796, H11 1.087, H12 1.089, H13 1.088
S2: C1 1.796, O3 1.482, C4 1.803
O3: S2 1.482
C4: S2 1.803, C5 1.494, C6 1.507, H14 1.084
C5: C4 1.494, C6 1.503, H15 1.079, H16 1.083
C6: C4 1.507, C5 1.503, S7 1.753, H17 1.082
S7: C6 1.753, C8 1.764, O9 1.434, O10 1.434
C8: S7 1.764, H18 1.087, H19 1.086, H20 1.088
O9: S7 1.434
O10: S7 1.434

Double bonds: S2=O3, S7=O9, S7=O10

SMILES: C[S@](=O)[C@H]1C[C@H]1S(C)(=O)=O